# Heats of reaction (computed, isolated molecules, 298.15 K, from a machine-learned potential, ±0.6 kcal/mol)

| reaction | ΔH (kcal/mol) |
| --- | --- |
| CSN1CCCCC1 + ClCl (chlorine) ⇌ CSN1CCCC(Cl)C1 + Cl (hydrogen chloride) | -31.7 |
| CSN1CCCCC1 + ClCl (chlorine) ⇌ CSN1CCCCC1Cl + Cl (hydrogen chloride) | -35.4 |
| CCC1COC(S)C1 + ClCl (chlorine) ⇌ CCC1COC(S)C1Cl + Cl (hydrogen chloride) | -29.3 |
| CCC1COC(S)C1 + ClCl (chlorine) ⇌ CCC1COC(S)(Cl)C1 + Cl (hydrogen chloride) | -30.9 |
| CCC1COC(S)C1 + C (methane) ⇌ CC (ethane) + CC1COC(S)C1 | 2.7 |